## Computed electron affinities of radicals (gas phase, 298.15 K, machine-learned potential, ±0.5 kcal/mol)

| radical | anion | electron affinity (kcal/mol) |
| --- | --- | --- |
| CS(=O)(=O)c1cscc1[NH] | CS(=O)(=O)c1cscc1[NH-] | 49.8 |
| [CH2]S(=O)(=O)c1cscc1N | [CH2-]S(=O)(=O)c1cscc1N | 56.5 |